Conformers, calculated (isolated molecules, atoms numbered as in the SMILES, hydrogens last, ±0.4 kJ/mol)

**CS[C@@H]1C(=O)OC[C@@H]1[C@H]1CO1**

conformer,shape,ΔE (kJ/mol)
1,C1-S2-C3-C4 -65°; C7-C8-C9-C10 94°,0.00
2,C1-S2-C3-C4 -64°; C7-C8-C9-C10 -32°,0.68
3,C1-S2-C3-C4 41°; C7-C8-C9-C10 -22°,4.27
4,C1-S2-C3-C4 -158°; C7-C8-C9-C10 98°,5.62
5,C1-S2-C3-C4 -175°; C7-C8-C9-C10 -24°,6.27

**CS[C@@H]1C(=O)OC[C@H]1[C@@H]1CO1**

conformer,shape,ΔE (kJ/mol)
1,C1-S2-C3-C4 -63°; C7-C8-C9-C10 26°,0.00
2,C1-S2-C3-C4 -72°; C7-C8-C9-C10 139°,3.37
3,C1-S2-C3-C4 -63°; C7-C8-C9-C10 -104°,3.93
4,C1-S2-C3-C4 48°; C7-C8-C9-C10 140°,5.86
5,C1-S2-C3-C4 -63°; C7-C8-C9-C10 155°,7.66

**CS[C@@H]1C(=O)OC[C@H]1[C@H]1CO1**

conformer,shape,ΔE (kJ/mol)
1,C1-S2-C3-C4 -65°; C7-C8-C9-C10 89°,0.00
2,C1-S2-C3-C4 -63°; C7-C8-C9-C10 -146°,0.11
3,C1-S2-C3-C4 -72°; C7-C8-C9-C10 -22°,2.92
4,C1-S2-C3-C4 -72°; C7-C8-C9-C10 -145°,3.59
5,C1-S2-C3-C4 48°; C7-C8-C9-C10 -148°,4.96

**CS[C@@H]1C(=O)OC[C@@H]1CCO**

conformer,shape,ΔE (kJ/mol)
1,C1-S2-C3-C4 -67°; C7-C8-C9-C10 171°; C8-C9-C10-O11 55°; C9-C10-O11-H23 45°,0.00
2,C1-S2-C3-C4 -64°; C7-C8-C9-C10 63°; C8-C9-C10-O11 58°; C9-C10-O11-H23 178°,5.24
3,C1-S2-C3-C4 -64°; C7-C8-C9-C10 178°; C8-C9-C10-O11 -178°; C9-C10-O11-H23 -69°,6.55
4,C1-S2-C3-C4 -64°; C7-C8-C9-C10 178°; C8-C9-C10-O11 -176°; C9-C10-O11-H23 -175°,7.02
5,C1-S2-C3-C4 -64°; C7-C8-C9-C10 65°; C8-C9-C10-O11 58°; C9-C10-O11-H23 70°,7.03

**CS[C@@H]1C(=O)OC[C@H]1CCO**

conformer,shape,ΔE (kJ/mol)
1,C1-S2-C3-C4 -74°; C7-C8-C9-C10 -177°; C8-C9-C10-O11 -74°; C9-C10-O11-H23 82°,0.00
2,C1-S2-C3-C4 47°; C7-C8-C9-C10 175°; C8-C9-C10-O11 54°; C9-C10-O11-H23 -86°,2.65
3,C1-S2-C3-C4 -63°; C7-C8-C9-C10 58°; C8-C9-C10-O11 -71°; C9-C10-O11-H23 85°,3.77
4,C1-S2-C3-C4 -73°; C7-C8-C9-C10 -71°; C8-C9-C10-O11 63°; C9-C10-O11-H23 179°,3.97
5,C1-S2-C3-C4 -62°; C7-C8-C9-C10 -175°; C8-C9-C10-O11 61°; C9-C10-O11-H23 -176°,4.28

**CS[C@@H]1C(=O)OC[C@@H]1F**

conformer,shape,ΔE (kJ/mol)
1,C1-S2-C3-C4 46°,0.00
2,C1-S2-C3-C4 -75°,2.60
3,C1-S2-C3-C4 -63°,2.64
4,C1-S2-C3-C4 176°,8.61
5,C1-S2-C3-C4 54°,11.87

16
CS[C@@H]1C(=O)OC[C@@H]1F conformer 1, 0.00 kJ/mol
C 0.6216 -2.3500 0.3230
S -0.2371 -1.7265 -1.1343
C -0.1890 0.0454 -0.8781
C 1.1537 0.6354 -0.4518
O 2.2512 0.2419 -0.6989
O 0.9226 1.7490 0.2894
C -0.4860 1.9931 0.4095
C -1.1591 0.6684 0.1107
F -1.2083 -0.0815 1.2733
H 0.0696 -2.1334 1.2310
H 0.6780 -3.4262 0.1776
H 1.6280 -1.9436 0.3667
H -0.4046 0.4741 -1.8617
H -0.7795 2.7566 -0.3111
H -0.6871 2.3341 1.4200
H -2.1740 0.7631 -0.2654

16
CS[C@@H]1C(=O)OC[C@@H]1F conformer 2, 2.60 kJ/mol
C 1.6591 -1.8118 -1.2604
S 0.5952 -1.7625 0.1940
C -0.1479 -0.1506 -0.0776
C 0.7453 1.0496 0.2228
O 1.9155 1.1688 0.0260
O -0.0167 2.0437 0.7464
C -1.3844 1.6280 0.8502
C -1.3678 0.1127 0.7824
F -1.1643 -0.3946 2.0533
H 2.3762 -0.9972 -1.2306
H 2.1845 -2.7626 -1.2188
H 1.0683 -1.7733 -2.1734
H -0.4468 -0.0678 -1.1271
H -1.9503 2.0537 0.0213
H -1.7793 1.9839 1.7963
H -2.2867 -0.3197 0.3953

16
CS[C@@H]1C(=O)OC[C@@H]1F conformer 3, 2.64 kJ/mol
C -0.7530 2.4593 0.3437
S -0.0923 1.3266 -0.8923
C -0.5966 -0.2467 -0.1391
C 0.1070 -0.4087 1.1974
O -0.2225 0.0395 2.2548
O 1.2271 -1.1582 1.0382
C 1.3827 -1.5382 -0.3339
C -0.0135 -1.4077 -0.9279
F 0.0489 -1.1931 -2.2836
H -0.2638 2.3325 1.3040
H -1.8258 2.3194 0.4524
H -0.5592 3.4573 -0.0413
H -1.6759 -0.2767 -0.0163
H 2.0626 -0.8484 -0.8323
H 1.7782 -2.5480 -0.3616
H -0.6037 -2.3089 -0.7623

16
CS[C@@H]1C(=O)OC[C@@H]1F conformer 4, 8.61 kJ/mol
C 2.0263 1.0833 1.1748
S 0.9548 1.7353 -0.1167
C 0.1695 0.1962 -0.5965
C -0.9027 0.4381 -1.6526
O -0.9133 1.2598 -2.5147
O -1.8962 -0.4712 -1.4840
C -1.6116 -1.3271 -0.3718
C -0.5784 -0.5952 0.4657
F -1.2214 0.2517 1.3448
H 1.4467 0.7105 2.0163
H 2.6789 0.3031 0.7868
H 2.6393 1.9153 1.5119
H 0.9097 -0.4710 -1.0509
H -2.5325 -1.4891 0.1795
H -1.2215 -2.2760 -0.7405
H 0.0524 -1.2635 1.0477